# Bonds broken and formed, calculated (gas phase, 298.15 K, bond dissociation enthalpies in kJ/mol, from a machine-learned potential, ±2 kJ/mol)

NC(=O)c1ccncn1 + chlorine (ClCl) -> hydrogen chloride (Cl) + NC(=O)c1ccnc(Cl)n1
Broken: H-C in NC(=O)c1ccncn1 457.4, Cl-Cl in chlorine (ClCl) 242.0
Formed: H-Cl in hydrogen chloride (Cl) 431.1, C-Cl in NC(=O)c1ccnc(Cl)n1 391.6
ΔH = 699.4 - 822.7 = -123.3 kJ/mol